**Calculated electron affinities of radicals (gas phase, 298.15 K, from a machine-learned potential, ±0.02 eV)**

radical: anion, electron affinity (eV)
- CC(C)(C)c1nc([NH])co1: CC(C)(C)c1nc([NH-])co1, 1.262
- C#CC(C)O[O]: C#CC(C)O[O-], 1.506
- CC(=O)C1CCC[C](C(N)=O)C1: CC(=O)C1CCC[C-](C(N)=O)C1, 1.613
- C=CCOC(=O)[C](O)C(=O)OC: C=CCOC(=O)[C-](O)C(=O)OC, 2.069
- [CH2]C(=O)C1CCCC(C(N)=O)C1: [CH2-]C(=O)C1CCCC(C(N)=O)C1, 2.158
- CC(=O)[C]1CCCC(C(N)=O)C1: CC(=O)[C-]1CCCC(C(N)=O)C1, 2.278
- COc1cncnc1C(=O)[CH]c1ccccc1: COc1cncnc1C(=O)[CH-]c1ccccc1, 2.533
- C=CCOC(=O)C([O])C(=O)OC: C=CCOC(=O)C([O-])C(=O)OC, 2.775
- [CH2]C(=O)C(C)(O)C#N: [CH2-]C(=O)C(C)(O)C#N, 2.876
- [C]#CCCOc1ncc([Si](C)(C)C)cn1: [C-]#CCCOc1ncc([Si](C)(C)C)cn1, 3.043
- CC(=O)C1CCCC(C([NH])=O)C1: CC(=O)C1CCCC(C([NH-])=O)C1, 3.176
- CC(=O)C(C)([O])C#N: CC(=O)C(C)([O-])C#N, 3.205
- [C]#CC(C)OO: [C-]#CC(C)OO, 3.525
- O=C(C1=NN=C[N]1)c1cccnn1: O=C(c1cccnn1)c1nnc[n-]1, 4.158